Conformers, calculated (gas phase, atoms numbered as in the SMILES, hydrogens last, ±0.4 kJ/mol):

CCN(C)/C=C/[N+](=O)[O-]:

conformer: shape | energy above the lowest (kJ/mol)
1: C1-C2-N3-C4 -71°; C2-N3-C5-C6 -164°; C5-C6-N7-O8 -179° | 0.0
2: C1-C2-N3-C4 86°; C2-N3-C5-C6 -4°; C5-C6-N7-O8 1° | 2.1

CCN(C)/C=C\[N+](=O)[O-]:

1: C1-C2-N3-C4 -79°; C2-N3-C5-C6 -163°; C5-C6-N7-O8 -163° | 0.0
2: C1-C2-N3-C4 -80°; C2-N3-C5-C6 -21°; C5-C6-N7-O8 -13° | 3.2
3: C1-C2-N3-C4 100°; C2-N3-C5-C6 -17°; C5-C6-N7-O8 -22° | 4.2

CCN(C)/C=C\c1ccc(Cl)cc1:

1: C1-C2-N3-C4 -78°; C2-N3-C5-C6 -155°; C5-C6-C7-C8 44° | 0.0
2: C1-C2-N3-C4 76°; C2-N3-C5-C6 -44°; C5-C6-C7-C8 -35° | 0.7
3: C1-C2-N3-C4 -85°; C2-N3-C5-C6 36°; C5-C6-C7-C8 -142° | 1.0
4: C1-C2-N3-C4 -120°; C2-N3-C5-C6 -169°; C5-C6-C7-C8 35° | 3.5

CCN(C)/C=C\c1ccncc1:

1: C1-C2-N3-C4 -80°; C2-N3-C5-C6 -158°; C5-C6-C7-C8 -146° | 0.0
2: C1-C2-N3-C4 -69°; C2-N3-C5-C6 -175°; C5-C6-C7-C8 -152° | 0.5
3: C1-C2-N3-C4 -68°; C2-N3-C5-C6 48°; C5-C6-C7-C8 -156° | 2.0
4: C1-C2-N3-C4 83°; C2-N3-C5-C6 -34°; C5-C6-C7-C8 -40° | 2.2

CN(C)/C=C/CF:

1: C1-N2-C4-C5 150°; C4-C5-C6-F7 112° | 0.0
2: C1-N2-C4-C5 145°; C4-C5-C6-F7 7° | 7.6

CN(C)/C=C\CF:

1: C1-N2-C4-C5 -7°; C4-C5-C6-F7 79° | 0.0
2: C1-N2-C4-C5 -174°; C4-C5-C6-F7 -95° | 0.7